Computed conformers (isolated molecules, atoms numbered as in the SMILES, hydrogens last, ±0.4 kJ/mol)

**N#CCCN(C=O)Cc1ccc(C(F)(F)F)cc1**

conformer	shape	energy above the lowest (kJ/mol)
1	C2-C3-C4-N5 62°; C3-C4-N5-C6 79°; C4-N5-C6-O7 -1°; C4-N5-C8-C9 -62°; N5-C8-C9-C10 -52°	0.00
2	C2-C3-C4-N5 60°; C3-C4-N5-C6 78°; C4-N5-C6-O7 -1°; C4-N5-C8-C9 -63°; N5-C8-C9-C10 -53°	0.06
3	C2-C3-C4-N5 -178°; C3-C4-N5-C6 -77°; C4-N5-C6-O7 1°; C4-N5-C8-C9 -64°; N5-C8-C9-C10 -69°	7.52
4	C2-C3-C4-N5 -71°; C3-C4-N5-C6 -71°; C4-N5-C6-O7 4°; C4-N5-C8-C9 -73°; N5-C8-C9-C10 -71°	8.31
5	C2-C3-C4-N5 -59°; C3-C4-N5-C6 -65°; C4-N5-C6-O7 6°; C4-N5-C8-C9 -65°; N5-C8-C9-C10 -56°	8.38

**N#CCCN(C=O)Cc1ccncc1**

conformer	shape	energy above the lowest (kJ/mol)
1	C2-C3-C4-N5 60°; C3-C4-N5-C6 76°; C4-N5-C6-O7 0°; C4-N5-C8-C9 -65°; N5-C8-C9-C10 139°	0.00
2	C2-C3-C4-N5 61°; C3-C4-N5-C6 -100°; C4-N5-C6-O7 177°; C4-N5-C8-C9 -78°; N5-C8-C9-C10 -50°	6.15
3	C2-C3-C4-N5 71°; C3-C4-N5-C6 112°; C4-N5-C6-O7 174°; C4-N5-C8-C9 -62°; N5-C8-C9-C10 -64°	7.51
4	C2-C3-C4-N5 -178°; C3-C4-N5-C6 -77°; C4-N5-C6-O7 1°; C4-N5-C8-C9 -66°; N5-C8-C9-C10 -69°	7.90
5	C2-C3-C4-N5 176°; C3-C4-N5-C6 79°; C4-N5-C6-O7 -1°; C4-N5-C8-C9 -67°; N5-C8-C9-C10 -33°	8.70

**N#CCN(C=O)CCO**

conformer	shape	energy above the lowest (kJ/mol)
1	C2-C3-N4-C5 -83°; C3-N4-C5-O6 -5°; C3-N4-C7-C8 -64°; N4-C7-C8-O9 -57°; C7-C8-O9-H17 97°	0.00
2	C2-C3-N4-C5 -114°; C3-N4-C5-O6 -177°; C3-N4-C7-C8 92°; N4-C7-C8-O9 -62°; C7-C8-O9-H17 176°	3.03
3	C2-C3-N4-C5 -90°; C3-N4-C5-O6 0°; C3-N4-C7-C8 -67°; N4-C7-C8-O9 74°; C7-C8-O9-H17 -110°	3.17
4	C2-C3-N4-C5 127°; C3-N4-C5-O6 169°; C3-N4-C7-C8 -80°; N4-C7-C8-O9 -51°; C7-C8-O9-H17 -36°; hydrogen bond O9-H···O6 2.22 Å	5.24

**N#CCN(C=O)COC(F)(F)F**

conformer	shape	energy above the lowest (kJ/mol)
1	C2-C3-N4-C5 -127°; C3-N4-C5-O6 5°; C3-N4-C7-O8 72°; N4-C7-O8-C9 -163°; C7-O8-C9-F10 63°	0.00
2	C2-C3-N4-C5 88°; C3-N4-C5-O6 5°; C3-N4-C7-O8 76°; N4-C7-O8-C9 -168°; C7-O8-C9-F10 -57°	7.56